Conformers (calculated, isolated molecules, atoms numbered as in the SMILES, hydrogens last, ±0.4 kJ/mol):

C=C(C)CC(=C=O)c1ccco1:

{"conformer": "1", "shape": "C1-C2-C4-C5 128°; C2-C4-C5-C6 116°; C4-C5-C8-C9 2°", "relative_energy_kj_per_mol": 0.0}
{"conformer": "2", "shape": "C1-C2-C4-C5 7°; C2-C4-C5-C6 -106°; C4-C5-C8-C9 -3°", "relative_energy_kj_per_mol": 2.0}
{"conformer": "3", "shape": "C1-C2-C4-C5 105°; C2-C4-C5-C6 -17°; C4-C5-C8-C9 -1°", "relative_energy_kj_per_mol": 3.2}
{"conformer": "4", "shape": "C1-C2-C4-C5 119°; C2-C4-C5-C6 -83°; C4-C5-C8-C9 1°", "relative_energy_kj_per_mol": 4.8}

C=C(C)CC(=C=O)c1cccs1:

{"conformer": "1", "shape": "C1-C2-C4-C5 131°; C2-C4-C5-C6 117°; C4-C5-C8-C9 -6°", "relative_energy_kj_per_mol": 0.0}
{"conformer": "2", "shape": "C1-C2-C4-C5 123°; C2-C4-C5-C6 118°; C4-C5-C8-C9 147°", "relative_energy_kj_per_mol": 0.7}
{"conformer": "3", "shape": "C1-C2-C4-C5 -7°; C2-C4-C5-C6 103°; C4-C5-C8-C9 11°", "relative_energy_kj_per_mol": 1.2}
{"conformer": "4", "shape": "C1-C2-C4-C5 9°; C2-C4-C5-C6 -104°; C4-C5-C8-C9 179°", "relative_energy_kj_per_mol": 2.8}

C=C(C)CC(F)=C=O:

{"conformer": "1", "shape": "C1-C2-C4-C5 116°; C2-C4-C5-F6 -64°", "relative_energy_kj_per_mol": 0.0}
{"conformer": "2", "shape": "C1-C2-C4-C5 6°; C2-C4-C5-F6 69°", "relative_energy_kj_per_mol": 1.7}
{"conformer": "3", "shape": "C1-C2-C4-C5 121°; C2-C4-C5-F6 75°", "relative_energy_kj_per_mol": 3.3}

C=C(C)CC(N)=C=O:

{"conformer": "1", "shape": "C1-C2-C4-C5 106°; C2-C4-C5-N6 -62°; C4-C5-N6-H16 -66°", "relative_energy_kj_per_mol": 0.0}
{"conformer": "2", "shape": "C1-C2-C4-C5 -105°; C2-C4-C5-N6 67°; C4-C5-N6-H16 -90°", "relative_energy_kj_per_mol": 6.1}
{"conformer": "3", "shape": "C1-C2-C4-C5 17°; C2-C4-C5-N6 70°; C4-C5-N6-H16 -89°", "relative_energy_kj_per_mol": 7.5}
{"conformer": "4", "shape": "C1-C2-C4-C5 121°; C2-C4-C5-N6 83°; C4-C5-N6-H16 118°", "relative_energy_kj_per_mol": 11.1}

C=C(C)CC(S)=C=O:

{"conformer": "1", "shape": "C1-C2-C4-C5 -112°; C2-C4-C5-S6 69°; C4-C5-S6-H16 -77°", "relative_energy_kj_per_mol": 0.0}
{"conformer": "2", "shape": "C1-C2-C4-C5 14°; C2-C4-C5-S6 77°; C4-C5-S6-H16 -79°", "relative_energy_kj_per_mol": 1.8}
{"conformer": "3", "shape": "C1-C2-C4-C5 12°; C2-C4-C5-S6 71°; C4-C5-S6-H16 88°", "relative_energy_kj_per_mol": 4.6}
{"conformer": "4", "shape": "C1-C2-C4-C5 123°; C2-C4-C5-S6 100°; C4-C5-S6-H16 -84°", "relative_energy_kj_per_mol": 6.8}
{"conformer": "5", "shape": "C1-C2-C4-C5 120°; C2-C4-C5-S6 92°; C4-C5-S6-H16 87°", "relative_energy_kj_per_mol": 7.1}

C=CC(=C=O)CC#N:

{"conformer": "1", "shape": "C1-C2-C3-C4 -178°; C2-C3-C6-C7 -69°", "relative_energy_kj_per_mol": 0.0}
{"conformer": "2", "shape": "C1-C2-C3-C4 180°; C2-C3-C6-C7 -180°", "relative_energy_kj_per_mol": 0.2}
{"conformer": "3", "shape": "C1-C2-C3-C4 -1°; C2-C3-C6-C7 63°", "relative_energy_kj_per_mol": 10.4}